Calculated conformers (gas phase, atoms numbered as in the SMILES, hydrogens last, ±0.4 kJ/mol)

N#CSc1cccc(O)c1

conformer: shape | ΔE (kJ/mol)
1: C2-S3-C4-C5 179°; C7-C8-O9-H14 -179° | 0.0
2: C2-S3-C4-C5 81°; C7-C8-O9-H14 -1° | 6.2

N#CSc1nnnc(OC(F)(F)F)c1OCCNc1cncnn1

1: C2-S3-C4-N5 140°; N7-C8-O9-C10 4°; C8-O9-C10-F11 178°; C8-C14-O15-C16 -9°; C14-O15-C16-C17 -170°; hydrogen bond N18-H···N1 2.09 Å | 0.0
2: C2-S3-C4-N5 120°; N7-C8-O9-C10 -8°; C8-O9-C10-F11 65°; C8-C14-O15-C16 -38°; C14-O15-C16-C17 -84° | 0.4
3: C2-S3-C4-N5 -141°; N7-C8-O9-C10 -2°; C8-O9-C10-F11 -179°; C8-C14-O15-C16 -4°; C14-O15-C16-C17 -176°; hydrogen bond N18-H···N1 2.14 Å | 6.7
4: C2-S3-C4-N5 -153°; N7-C8-O9-C10 -1°; C8-O9-C10-F11 -179°; C8-C14-O15-C16 67°; C14-O15-C16-C17 -167° | 8.5
5: C2-S3-C4-N5 -134°; N7-C8-O9-C10 -2°; C8-O9-C10-F11 63°; C8-C14-O15-C16 64°; C14-O15-C16-C17 180° | 18.4

N#CSc1nonc1/C(=N/c1oc(F)nc1F)C(=O)O

1: C2-S3-C4-N5 0°; N7-C8-C9-N10 -180°; C9-N10-C11-O12 -1°; C8-C9-C18-O19 91°; C9-C18-O20-H21 178° | 0.0
2: C2-S3-C4-N5 129°; N7-C8-C9-N10 173°; C9-N10-C11-O12 -3°; C8-C9-C18-O19 100°; C9-C18-O20-H21 178° | 5.7
3: C2-S3-C4-N5 132°; N7-C8-C9-N10 168°; C9-N10-C11-O12 -5°; C8-C9-C18-O19 104°; C9-C18-O20-H21 178° | 5.8

N#Cc1[nH]c(CO)cc1NN

1: N4-C5-C6-O7 -42°; C5-C6-O7-H15 -64°; C8-C9-N10-N11 156°; C9-N10-N11-H18 -34° | 0.0
2: N4-C5-C6-O7 -41°; C5-C6-O7-H15 -64°; C8-C9-N10-N11 34°; C9-N10-N11-H18 -86° | 2.6
3: N4-C5-C6-O7 3°; C5-C6-O7-H15 -179°; C8-C9-N10-N11 -156°; C9-N10-N11-H18 -84° | 2.8
4: N4-C5-C6-O7 -43°; C5-C6-O7-H15 -64°; C8-C9-N10-N11 33°; C9-N10-N11-H18 91° | 3.1
5: N4-C5-C6-O7 28°; C5-C6-O7-H15 -169°; C8-C9-N10-N11 31°; C9-N10-N11-H18 89° | 5.4

N#Cc1[nH]c(O)c(C(=O)OCCO)c1C(=O)O

1: N4-C5-O6-H19 177°; C5-C7-C8-O9 13°; C7-C8-O10-C11 -169°; C8-O10-C11-C12 95°; O10-C11-C12-O13 60°; hydrogen bond O6-H···O9 1.83 Å; hydrogen bond O13-H···O16 2.05 Å | 0.0
2: N4-C5-O6-H19 -179°; C5-C7-C8-O9 -10°; C7-C8-O10-C11 177°; C8-O10-C11-C12 91°; O10-C11-C12-O13 -61°; hydrogen bond O6-H···O9 1.81 Å; hydrogen bond O13-H···O9 2.11 Å | 13.2
3: N4-C5-O6-H19 180°; C5-C7-C8-O9 179°; C7-C8-O10-C11 177°; C8-O10-C11-C12 -91°; O10-C11-C12-O13 55°; hydrogen bond O17-H···O9 1.69 Å | 13.9
4: N4-C5-O6-H19 -180°; C5-C7-C8-O9 9°; C7-C8-O10-C11 175°; C8-O10-C11-C12 75°; O10-C11-C12-O13 -92°; hydrogen bond O6-H···O9 1.80 Å; hydrogen bond O13-H···O9 1.94 Å | 16.8
5: N4-C5-O6-H19 179°; C5-C7-C8-O9 2°; C7-C8-O10-C11 -176°; C8-O10-C11-C12 84°; O10-C11-C12-O13 57°; hydrogen bond O6-H···O9 1.80 Å | 18.8

N#Cc1[nH]cc([N+](=O)[O-])c1NC(=O)Nc1ccnnn1

1: C5-C6-N7-O8 176°; C6-C10-N11-C12 -148°; C10-N11-C12-O13 -5°; N11-C12-N14-C15 180°; C12-N14-C15-C16 2°; hydrogen bond N11-H···O8 2.00 Å | 0.0
2: C5-C6-N7-O8 6°; C6-C10-N11-C12 147°; C10-N11-C12-O13 3°; N11-C12-N14-C15 2°; C12-N14-C15-C16 -178°; hydrogen bond N11-H···O9 2.17 Å; hydrogen bond N11-H···N20 1.92 Å | 2.0
3: C5-C6-N7-O8 12°; C6-C10-N11-C12 54°; C10-N11-C12-O13 9°; N11-C12-N14-C15 4°; C12-N14-C15-C16 176°; hydrogen bond N11-H···N20 1.89 Å | 9.6
4: C5-C6-N7-O8 10°; C6-C10-N11-C12 139°; C10-N11-C12-O13 173°; N11-C12-N14-C15 173°; C12-N14-C15-C16 -6°; hydrogen bond N11-H···O9 2.18 Å | 12.2